Vibrations, calculated (gas phase, harmonic)

Nc1cnnnc1/N=N/[C@H]1CCCCCSC1, C10H16N6S:

Frequencies (harmonic, cm-1): 14, 41, 51, 86, 116, 152, 157, 184, 205, 224, 258, 285, 297, 327, 339, 357, 377, 404, 452, 465, 490, 549, 592, 620, 638, 668, 674, 697, 730, 739, 772, 801, 805, 818, 856, 884, 896, 924, 939, 963, 999, 1028, 1035, 1061, 1068, 1099, 1124, 1135, 1164, 1188, 1195, 1238, 1247, 1253, 1284, 1294, 1303, 1316, 1337, 1349, 1371, 1381, 1393, 1399, 1411, 1416, 1437, 1457, 1470, 1487, 1487, 1495, 1508, 1539, 1571, 1574, 1636, 3020, 3025, 3027, 3043, 3045, 3053, 3066, 3066, 3069, 3093, 3099, 3101, 3121, 3159, 3530, 3704
Zero-point energy: 169.9 kcal/mol
Entropy at 298.15 K (vibrations below 60 cm^-1 counted as 60): 527.8 J/(mol K)
Rotational constants (GHz): 0.888, 0.235, 0.227

Nc1cnns1, C2H3N3S:

Frequencies (harmonic, cm-1): 245, 271, 336, 492, 533, 602, 643, 654, 734, 811, 881, 1091, 1133, 1282, 1339, 1385, 1541, 1666, 3240, 3573, 3677
Zero-point energy: 37.4 kcal/mol
Entropy at 298.15 K (vibrations below 60 cm^-1 counted as 60): 310.1 J/(mol K)
Rotational constants (GHz): 5.772, 3.320, 2.112

Nc1cnoc1[N+](=O)[O-], C3H3N3O3:

Frequencies (harmonic, cm-1): 91, 178, 212, 312, 341, 373, 453, 551, 556, 594, 672, 712, 762, 837, 874, 938, 972, 1064, 1221, 1240, 1283, 1364, 1474, 1510, 1573, 1634, 1713, 3253, 3574, 3701
Zero-point energy: 48.7 kcal/mol
Entropy at 298.15 K (vibrations below 60 cm^-1 counted as 60): 354.2 J/(mol K)
Rotational constants (GHz): 2.830, 1.712, 1.068

Nc1cnsc1, C3H4N2S:

Frequencies (harmonic, cm-1): 197, 264, 356, 495, 572, 621, 688, 719, 762, 809, 873, 880, 995, 1105, 1186, 1274, 1403, 1453, 1605, 1667, 3191, 3243, 3561, 3658
Zero-point energy: 45.1 kcal/mol
Entropy at 298.15 K (vibrations below 60 cm^-1 counted as 60): 311.4 J/(mol K)
Rotational constants (GHz): 7.590, 2.597, 1.939

Nc1cnsc1NC(=O)C#Cc1nccc([C@H](N)/C=N/O)n1, C12H11N7O2S:

Frequencies (harmonic, cm-1): 0, 14, 24, 31, 51, 70, 90, 94, 126, 136, 142, 186, 199, 212, 231, 239, 270, 279, 301, 319, 329, 360, 368, 414, 425, 451, 484, 503, 538, 540, 576, 587, 615, 645, 651, 653, 695, 708, 744, 753, 783, 800, 813, 843, 864, 883, 899, 911, 960, 980, 1003, 1010, 1020, 1080, 1113, 1119, 1127, 1179, 1212, 1218, 1232, 1242, 1245, 1279, 1309, 1315, 1333, 1381, 1412, 1422, 1437, 1454, 1472, 1511, 1601, 1620, 1621, 1648, 1664, 1693, 1718, 2305, 3087, 3125, 3185, 3188, 3216, 3498, 3517, 3582, 3591, 3596, 3841
Zero-point energy: 149.0 kcal/mol
Entropy at 298.15 K (vibrations below 60 cm^-1 counted as 60): 636.0 J/(mol K)
Rotational constants (GHz): 0.620, 0.077, 0.072

Nc1cnsc1NC(=O)C#Cc1nccc([C@H](N)/C=N\O)n1, C12H11N7O2S:

Frequencies (harmonic, cm-1): 4, 15, 22, 30, 69, 77, 84, 93, 109, 135, 138, 198, 202, 217, 234, 238, 251, 272, 284, 321, 341, 373, 396, 423, 459, 477, 480, 519, 540, 557, 581, 616, 644, 646, 653, 677, 697, 725, 744, 753, 778, 800, 812, 841, 861, 887, 892, 899, 909, 946, 1000, 1010, 1015, 1051, 1081, 1119, 1148, 1201, 1214, 1216, 1227, 1239, 1242, 1308, 1309, 1321, 1337, 1376, 1381, 1408, 1425, 1454, 1468, 1511, 1598, 1613, 1620, 1664, 1672, 1709, 1717, 2304, 3093, 3184, 3188, 3192, 3225, 3493, 3518, 3581, 3583, 3596, 3843
Zero-point energy: 149.2 kcal/mol
Entropy at 298.15 K (vibrations below 60 cm^-1 counted as 60): 633.2 J/(mol K)
Rotational constants (GHz): 0.739, 0.077, 0.073